One bond to hydrogen stretched or pressed, calculated positions (Å) and forces (eV/Å, ±0.009). Atoms in the order of the SMILES, hydrogens last

molecule                  bond    relaxed length (Å)  length (Å)  force on H, away from its neighbour (eV/Å)  energy above the relaxed shape (eV)
CC#C[C@@H]1C=CCC[C@@H]1N  C7–H18  1.09                0.96        6.22                                        0.36

CC#C[C@@H]1C=CCC[C@@H]1N

atom x y z Fx Fy Fz
C1 -1.66 2.19 2.55 0.00 -0.03 -0.02
C2 -1.38 1.20 1.51 0.01 -0.01 -0.01
C3 -1.15 0.37 0.66 -0.01 0.04 0.03
C4 -0.84 -0.63 -0.37 0.01 -0.02 0.02
C5 -0.26 -1.87 0.26 0.03 -0.02 0.00
C6 1.03 -2.20 0.16 -0.09 0.05 0.10
C7 2.04 -1.37 -0.56 -1.51 2.74 4.98
C8 1.52 0.02 -0.89 -0.02 0.07 0.09
C9 0.11 -0.05 -1.45 -0.01 0.01 0.01
N10 -0.30 1.24 -1.98 0.01 -0.01 -0.02
H11 -2.00 3.12 2.11 0.00 0.01 -0.01
H12 -0.77 2.40 3.13 0.01 0.00 0.01
H13 -2.43 1.83 3.22 -0.01 0.00 0.01
H14 -1.79 -0.89 -0.86 0.00 0.00 -0.01
H15 -0.94 -2.51 0.81 -0.02 -0.01 -0.01
H16 1.37 -3.12 0.62 0.00 -0.01 0.01
H17 2.95 -1.30 0.04 -0.04 0.06 0.11
H18 2.30 -1.82 -1.37 1.65 -2.88 -5.26
H19 1.50 0.64 0.02 -0.01 0.01 -0.02
H20 2.16 0.52 -1.61 0.00 -0.01 0.00
H21 0.10 -0.77 -2.28 -0.01 0.00 -0.01
H22 -1.21 1.17 -2.40 0.00 0.00 0.01
H23 -0.38 1.90 -1.22 0.00 0.00 0.00